**Calculated reaction enthalpies from bond strengths (isolated molecules, 298.15 K, bond dissociation enthalpies in kJ/mol, from a machine-learned potential, ±2 kJ/mol)**

C=CCC(O)COC + Br -> C=CCBr + COCCO: ΔH 34.6 kJ/mol
  broken: C-C in C=CCC(O)COC 302.7, Br-H in Br 364.7
  formed: C-Br in C=CCBr 234.9, C-H in COCCO 397.9